**Deprotonation enthalpies of NC(O)(F)CCO, computed (gas phase, 298.15 K, ±0.4 kcal/mol)**

ion formed: atom, deprotonation enthalpy (kcal/mol)
NC([O-])(F)CCO: O, 343.5